**Calculated electron affinities of radicals (gas phase, 298.15 K, machine-learned potential, ±0.6 kcal/mol)**

radical	anion	electron affinity (kcal/mol)
COc1ccc2ccc(C([NH])=O)nc2c1	COc1ccc2ccc(C([NH-])=O)nc2c1	69.2
COc1ccc2ccc(C[NH])nc2c1	COc1ccc2ccc(C[NH-])nc2c1	28.3